## Proton affinities (computed, isolated molecules, 298.15 K, machine-learned potential, ±0.5 kcal/mol)

### C#CCCC(=NO)[N+](=O)[O-]

ion formed,atom,proton affinity (kcal/mol)
C#CCCC(=[NH+]O)[N+](=O)[O-],N,194.0

### CC#CC=CN(C)CC(=O)OC

ion formed,atom,proton affinity (kcal/mol)
CC#CC=C[NH+](C)CC(=O)OC,N,221.9
CC#CC=CN(C)CC(=[OH+])OC,O,210.1